**Bonds broken and formed (calculated, gas phase, 298.15 K, bond dissociation enthalpies in kJ/mol, ±2 kJ/mol)**

CC(C)c1nc(C#N)c[nH]1 + S -> CC(C)S + N#Cc1c[nH]cn1
Broken: C-C in CC(C)c1nc(C#N)c[nH]1 457.7, S-H in S 380.5
Formed: C-S in CC(C)S 308.3, C-H in N#Cc1c[nH]cn1 493.2
ΔH = 838.2 - 801.5 = 36.7 kJ/mol